Calculated geometry (isolated molecules, Å, at the energy minimum):

25
C7H14O3Si
H 1.147 -0.903 -2.036
O 2.273 0.964 -0.641
H -0.985 3.748 1.043
C -0.118 4.081 0.479
H -0.623 -3.402 -1.502
H 0.496 4.748 1.071
C 1.092 0.855 -0.875
C -1.035 -0.533 1.278
C 1.463 -2.223 0.763
H 2.149 -1.428 1.058
O 0.725 2.964 0.165
H -2.062 -2.438 -1.161
C -1.155 -2.855 -0.723
H -0.450 4.567 -0.434
H 1.229 -2.815 1.649
Si -0.085 -1.515 0.008
H -0.403 0.218 1.756
H -0.456 -0.098 -1.981
H -1.886 -0.020 0.830
C 0.135 2.023 -0.559
O -1.011 2.055 -0.936
H 1.986 -2.868 0.056
C 0.436 -0.361 -1.413
H -1.452 -3.572 0.044
H -1.408 -1.192 2.064
SMILES: COC(=O)C(=O)C[Si](C)(C)C

23
C10H9FO3
C 1.732 2.646 0.576
C -0.529 -1.355 -1.303
C -3.401 -1.473 1.026
F 1.973 3.858 1.101
H 1.952 1.668 2.462
C 0.960 -1.206 -1.110
H 1.028 1.186 -2.371
O -2.606 -1.264 -0.151
C 1.233 1.286 -1.313
C 1.502 0.290 0.858
H 1.471 3.433 -1.392
H 1.316 -1.993 -0.448
C -1.326 -1.568 -0.007
C 1.748 1.543 1.410
C 1.476 2.545 -0.779
C 1.251 0.148 -0.505
O -1.086 -1.310 -2.370
H 1.496 -0.584 1.494
H -3.387 -2.523 1.302
O -0.814 -1.987 1.002
H 1.427 -1.306 -2.087
H -4.401 -1.156 0.757
H -3.013 -0.879 1.849
SMILES: COC(=O)C(=O)Cc1ccc(F)cc1

15
C3H7BO4
C -0.433 -0.913 0.499
C -0.891 1.727 -2.020
O 1.030 0.358 -0.921
O -1.170 0.742 -1.016
H -1.852 2.159 -2.273
H -0.470 -1.876 -0.021
H 2.054 -0.260 0.587
O 1.947 -0.656 1.464
C -0.095 0.112 -0.537
H -0.438 1.259 -2.890
H -1.429 -0.742 0.896
H 1.017 -1.707 3.418
B 0.665 -1.055 1.636
H -0.217 2.483 -1.629
O 0.281 -1.632 2.807
SMILES: COC(=O)CB(O)O

11
C3H5BrO2
H 1.007 1.349 -1.493
O 0.109 -1.109 -1.132
C -0.199 -1.299 1.238
H -0.899 -0.808 1.904
H -0.116 2.553 -0.799
Br 1.522 -1.288 2.133
C 0.009 1.519 -1.096
O -0.178 0.751 0.100
H -0.727 1.238 -1.843
H -0.459 -2.334 1.061
C -0.069 -0.571 -0.072
SMILES: COC(=O)CBr

16
C5H7ClO3
H 1.104 1.810 0.411
H 2.724 -2.282 -1.086
C 1.922 -2.076 -0.389
O -1.112 2.637 1.187
O 0.059 -0.907 1.042
H 0.362 1.398 -1.136
C -2.245 0.832 0.186
C 0.327 1.213 -0.063
H 1.066 -2.717 -0.582
O 1.568 -0.703 -0.609
H -2.302 0.011 0.895
H -3.117 1.471 0.265
C -1.007 1.654 0.495
Cl -2.207 0.121 -1.446
C 0.606 -0.245 0.196
H 2.253 -2.218 0.636
SMILES: COC(=O)CC(=O)CCl

23
C10H10O3
C -0.053 2.695 -1.815
H 1.097 -0.487 3.696
H -0.454 -1.347 3.916
C 1.203 2.120 -2.003
H -2.065 2.386 -1.134
C -0.415 -2.175 -0.025
C -0.763 -1.574 1.315
H -0.220 3.728 -2.087
C -0.878 0.613 -0.928
C -1.090 1.943 -1.280
H 2.380 0.326 -1.798
H -1.695 0.043 -0.509
C 0.655 -1.390 -0.770
H -1.330 -2.238 -0.609
H -0.436 0.257 3.161
C 0.377 0.033 -1.118
C 0.114 -0.672 3.281
H 2.010 2.707 -2.416
H -0.019 -3.176 0.131
O 1.699 -1.923 -1.079
C 1.416 0.795 -1.658
O 0.346 -1.273 2.001
O -1.880 -1.389 1.726
SMILES: COC(=O)CC(=O)c1ccccc1